Bonds broken and formed, calculated (isolated molecules, 298.15 K, bond dissociation enthalpies in kcal/mol, ±0.5 kcal/mol)

C#CCNC(=O)CN + OO -> NCC(=O)NCO + C#CO
Broken: C-C in C#CCNC(=O)CN 115.5, O-O in OO 50.1
Formed: C-O in NCC(=O)NCO 92.4, C-O in C#CO 122.4
ΔH = 165.6 - 214.8 = -49.2 kcal/mol

C=CCC(N)C(=O)NC + F -> C=CF + CNC(=O)C(C)N
Broken: C-C in C=CCC(N)C(=O)NC 102.2, F-H in F 136.3
Formed: C-F in C=CF 124.1, C-H in CNC(=O)C(C)N 102.2
ΔH = 238.5 - 226.3 = 12.2 kcal/mol

C=CCNC(=O)C(N)F + O -> C=C(O)CNC(=O)C(N)F + [H][H]
Broken: C-H in C=CCNC(=O)C(N)F 109.5, O-H in O 118.6
Formed: C-O in C=C(O)CNC(=O)C(N)F 113.1, H-H in [H][H] 104.1
ΔH = 228.1 - 217.2 = 10.9 kcal/mol

C=CCNC(=O)C(N)O + [H][H] -> C=C + CNC(=O)C(N)O
Broken: C-C in C=CCNC(=O)C(N)O 93.5, H-H in [H][H] 104.1
Formed: C-H in C=C 110.5, C-H in CNC(=O)C(N)O 93.7
ΔH = 197.6 - 204.2 = -6.6 kcal/mol

CC#CCNC(=O)CN + CCl -> CNC(=O)CN + CC#CCCl
Broken: N-C in CC#CCNC(=O)CN 84.0, C-Cl in CCl 83.6
Formed: N-C in CNC(=O)CN 96.1, C-Cl in CC#CCCl 70.1
ΔH = 167.6 - 166.2 = 1.4 kcal/mol

CC(=O)CNC(=O)CN + OO -> CC(=O)CNC(=O)O + NCO
Broken: C-C in CC(=O)CNC(=O)CN 82.5, O-O in OO 50.1
Formed: C-O in CC(=O)CNC(=O)O 109.4, C-O in NCO 92.4
ΔH = 132.6 - 201.8 = -69.2 kcal/mol